Conformers (computed, isolated molecules, atoms numbered as in the SMILES, hydrogens last, ±0.4 kJ/mol)

**CS(=O)(=O)[C@@H]1SSC[C@H](CCO)C[C@@H]1OC(=O)c1ccc[nH]1**

conformer: shape | energy above the lowest (kJ/mol)
1: C1-S2-C5-S6 -42°; C8-C9-C10-C11 76°; C9-C10-C11-O12 -69°; C10-C11-O12-H34 -177°; C13-C14-O15-C16 77°; hydrogen bond N22-H···O3 2.21 Å | 0.00
2: C1-S2-C5-S6 -42°; C8-C9-C10-C11 -69°; C9-C10-C11-O12 69°; C10-C11-O12-H34 69°; C13-C14-O15-C16 77°; hydrogen bond N22-H···O3 2.22 Å | 3.80
3: C1-S2-C5-S6 169°; C8-C9-C10-C11 62°; C9-C10-C11-O12 54°; C10-C11-O12-H34 176°; C13-C14-O15-C16 86°; hydrogen bond N22-H···O4 2.11 Å | 4.12
4: C1-S2-C5-S6 170°; C8-C9-C10-C11 76°; C9-C10-C11-O12 -69°; C10-C11-O12-H34 -177°; C13-C14-O15-C16 86°; hydrogen bond N22-H···O4 2.11 Å | 7.06
5: C1-S2-C5-S6 -30°; C8-C9-C10-C11 -49°; C9-C10-C11-O12 -49°; C10-C11-O12-H34 -66°; C13-C14-O15-C16 85°; hydrogen bond N22-H···O4 2.15 Å | 7.43

**CS(=O)(=O)[C@@H]1c2[nH]c(O)cc2O[C@@H]1NCc1ccccc1**

1: C1-S2-C5-C6 -170°; N7-C8-O9-H27 -173°; O12-C13-N14-C15 64°; C13-N14-C15-C16 68°; N14-C15-C16-C17 -117°; hydrogen bond N14-H···O3 2.20 Å | 0.00
2: C1-S2-C5-C6 -171°; N7-C8-O9-H27 -172°; O12-C13-N14-C15 64°; C13-N14-C15-C16 173°; N14-C15-C16-C17 119°; hydrogen bond N14-H···O3 2.21 Å | 2.52
3: C1-S2-C5-C6 -171°; N7-C8-O9-H27 -172°; O12-C13-N14-C15 63°; C13-N14-C15-C16 177°; N14-C15-C16-C17 120°; hydrogen bond N14-H···O4 2.21 Å | 2.52
4: C1-S2-C5-C6 56°; N7-C8-O9-H27 178°; O12-C13-N14-C15 81°; C13-N14-C15-C16 59°; N14-C15-C16-C17 69°; hydrogen bond N14-H···O3 2.14 Å | 3.31
5: C1-S2-C5-C6 57°; N7-C8-O9-H27 178°; O12-C13-N14-C15 79°; C13-N14-C15-C16 179°; N14-C15-C16-C17 63°; hydrogen bond N14-H···O3 2.18 Å | 7.00

**CS(=O)(=O)[C@@H]1c2[nH]c(O)cc2O[C@H]1NCc1ccccc1**

1: C1-S2-C5-C6 49°; N7-C8-O9-H27 178°; O12-C13-N14-C15 -60°; C13-N14-C15-C16 -65°; N14-C15-C16-C17 -53° | 0.00
2: C1-S2-C5-C6 47°; N7-C8-O9-H27 177°; O12-C13-N14-C15 -61°; C13-N14-C15-C16 -179°; N14-C15-C16-C17 -124° | 0.99
3: C1-S2-C5-C6 -176°; N7-C8-O9-H27 -174°; O12-C13-N14-C15 -67°; C13-N14-C15-C16 -72°; N14-C15-C16-C17 112° | 2.80
4: C1-S2-C5-C6 -170°; N7-C8-O9-H27 -170°; O12-C13-N14-C15 -63°; C13-N14-C15-C16 -178°; N14-C15-C16-C17 66° | 4.74
5: C1-S2-C5-C6 -170°; N7-C8-O9-H27 -170°; O12-C13-N14-C15 -63°; C13-N14-C15-C16 -178°; N14-C15-C16-C17 -122° | 4.79